Geometry (calculated, isolated molecules, Å, at the energy minimum)

40
C14H16F2N6O2
C 1.4964 1.4158 -1.7697
H -3.1289 0.5621 4.3782
H 2.9973 2.9459 -1.7828
N -1.6717 -0.3375 1.1617
H -1.9662 -1.2712 0.9428
O 1.5219 -3.5306 -3.6975
H 0.9637 1.8258 -2.6186
O -0.9245 0.1332 -5.1205
H -0.9134 2.7602 0.5064
H -1.4526 0.8596 -5.4580
H 4.2132 2.0225 0.1644
H 0.0543 -0.9994 4.3800
C 2.6404 2.0481 -1.2981
C 3.3256 1.5279 -0.2041
H -0.3150 -1.3831 -1.1479
N -1.7366 -0.6964 3.5272
N 0.8929 -2.5484 -2.9463
C -1.5431 0.1640 2.4302
H -0.9268 -2.3142 4.3226
C -0.3362 -0.5488 -3.0808
H 1.3491 -1.1512 0.4307
F -1.3885 0.6788 5.3571
C -1.2398 1.4986 2.3363
C 2.8623 0.3727 0.4140
N -0.9683 0.3511 -3.7405
C -0.2805 -0.3849 -1.5838
H 0.4321 -1.7334 -4.7868
C -1.4364 0.6574 0.2519
C -1.1718 1.8125 0.9459
C 0.3650 -1.6666 -3.7085
H -1.0589 2.1626 3.1635
N -1.4678 0.3506 -1.1163
C 1.7176 -0.2592 -0.0601
N -0.5973 -1.5163 3.7950
F -2.7065 -1.0249 5.5345
C -2.2980 -0.0769 4.6600
C 1.0268 0.2568 -1.1529
H 3.3858 -0.0338 1.2680
H 1.8838 -4.1140 -3.0259
H -1.5994 1.1848 -1.6714

Structure: NN(c1ccc(N[C@@H](C(/C=N/O)=N/O)c2ccccc2)[nH]1)C(F)F